Calculated heats of reaction (isolated molecules, 298.15 K, machine-learned potential, ±3 kJ/mol):

{"reaction": "CC(C)CC(N)CCc1ccccc1 + ClCl (chlorine) ⇌ CC(C)C(Cl)C(N)CCc1ccccc1 + Cl (hydrogen chloride)", "type": "chlorination of a saturated carbon", "delta_h_kj_per_mol": -132, "delta_g_kj_per_mol": -129}
{"reaction": "CC(C)CC(N)CCc1ccccc1 + O[N+](=O)[O-] (nitric acid) ⇌ CC(C)CC(N)CCc1ccccc1[N+](=O)[O-] + O (water)", "type": "nitration of the aromatic ring with nitric acid", "delta_h_kj_per_mol": -121, "delta_g_kj_per_mol": -115}
{"reaction": "CC(C)CC(N)CCc1ccccc1 + ClCl (chlorine) ⇌ CC(C)CC(N)CCc1cccc(Cl)c1 + Cl (hydrogen chloride)", "type": "chlorination of the aromatic ring", "delta_h_kj_per_mol": -128, "delta_g_kj_per_mol": -126}
{"reaction": "CC(C)CC(N)CCc1ccccc1 + ClCl (chlorine) ⇌ CC(C)CC(N)CCc1ccccc1Cl + Cl (hydrogen chloride)", "type": "chlorination of the aromatic ring", "delta_h_kj_per_mol": -126, "delta_g_kj_per_mol": -125}
{"reaction": "CC(C)CC(N)CCc1ccccc1 + O[N+](=O)[O-] (nitric acid) ⇌ CC(C)CC(N)CCc1ccc([N+](=O)[O-])cc1 + O (water)", "type": "nitration of the aromatic ring with nitric acid", "delta_h_kj_per_mol": -128, "delta_g_kj_per_mol": -123}
{"reaction": "CC(C)CC(N)CCc1ccccc1 + C (methane) ⇌ CCC (propane) + CCC(N)CCc1ccccc1", "type": "exchange of groups with methane", "delta_h_kj_per_mol": 15, "delta_g_kj_per_mol": 4}
{"reaction": "CC(C)CC(N)CCc1ccccc1 + ClCl (chlorine) ⇌ CC(C)(Cl)CC(N)CCc1ccccc1 + Cl (hydrogen chloride)", "type": "chlorination of a saturated carbon", "delta_h_kj_per_mol": -139, "delta_g_kj_per_mol": -134}
{"reaction": "CC(C)CC(N)CCc1ccccc1 + C (methane) ⇌ CCC(N)CC(C)C + Cc1ccccc1 (toluene)", "type": "exchange of groups with methane", "delta_h_kj_per_mol": 13, "delta_g_kj_per_mol": -3}
{"reaction": "CC1CCCC(O)N1 ⇌ CC1CCCC(=O)N1 + [H][H] (hydrogen)", "type": "loss of hydrogen from the alcohol", "delta_h_kj_per_mol": 9, "delta_g_kj_per_mol": -30}
{"reaction": "CC1CCCC(O)N1 + ClCl (chlorine) ⇌ CC1(Cl)CCCC(O)N1 + Cl (hydrogen chloride)", "type": "chlorination of a saturated carbon", "delta_h_kj_per_mol": -138, "delta_g_kj_per_mol": -136}
{"reaction": "CC1CCCC(O)N1 + ClCl (chlorine) ⇌ CC1CCCC(O)(Cl)N1 + Cl (hydrogen chloride)", "type": "chlorination of a saturated carbon", "delta_h_kj_per_mol": -154, "delta_g_kj_per_mol": -152}
{"reaction": "CC1CCCC(O)N1 ⇌ CC1CCC=CN1 + O (water)", "type": "loss of water", "delta_h_kj_per_mol": 46, "delta_g_kj_per_mol": -3}
{"reaction": "CC1CC(C(N)=O)CCC1=O + NO (hydroxylamine) ⇌ CC1CC(C(N)=O)CCC1=NO + O (water)", "type": "oxime formation", "delta_h_kj_per_mol": -44, "delta_g_kj_per_mol": -37}
{"reaction": "CC1CC(C(N)=O)CCC1=O + ClCl (chlorine) ⇌ CC1C(=O)CCC(C(N)=O)C1Cl + Cl (hydrogen chloride)", "type": "chlorination of a saturated carbon", "delta_h_kj_per_mol": -126, "delta_g_kj_per_mol": -119}
{"reaction": "CC1CC(C(N)=O)CCC1=O + CN (methylamine) ⇌ CN=C1CCC(C(N)=O)CC1C + O (water)", "type": "imine formation with methylamine", "delta_h_kj_per_mol": 0, "delta_g_kj_per_mol": 6}
{"reaction": "CC1CC(C(N)=O)CCC1=O + C (methane) ⇌ CC1CCC(=O)C(C)C1 + NC=O (formamide)", "type": "exchange of groups with methane", "delta_h_kj_per_mol": 30, "delta_g_kj_per_mol": 23}
{"reaction": "CC1CC(C(N)=O)CCC1=O + [H][H] (hydrogen) ⇌ CC1CC(C(N)=O)CCC1O", "type": "hydrogenation of the C=O bond", "delta_h_kj_per_mol": -65, "delta_g_kj_per_mol": -27}
{"reaction": "CC1CC(C(N)=O)CCC1=O + ClCl (chlorine) ⇌ CC1CC(C(N)=O)CC(Cl)C1=O + Cl (hydrogen chloride)", "type": "chlorination of a saturated carbon", "delta_h_kj_per_mol": -122, "delta_g_kj_per_mol": -119}
{"reaction": "CC1CC(C(N)=O)CCC1=O + O (water) ⇌ CC1CC(C(=O)O)CCC1=O + N (ammonia)", "type": "hydrolysis of the C(=O)-N bond", "delta_h_kj_per_mol": 3, "delta_g_kj_per_mol": 6}
{"reaction": "CC1CC(C(N)=O)CCC1=O + C#N (hydrogen cyanide) ⇌ CC1CC(C(N)=O)CCC1(O)C#N", "type": "addition of hydrogen cyanide to the carbonyl group", "delta_h_kj_per_mol": -53, "delta_g_kj_per_mol": -5}
{"reaction": "C#Cc1cc(C(C)(C)C)no1 + ClCl (chlorine) ⇌ C#Cc1onc(C(C)(C)C)c1Cl + Cl (hydrogen chloride)", "type": "chlorination of the aromatic ring", "delta_h_kj_per_mol": -104, "delta_g_kj_per_mol": -101}
{"reaction": "C#Cc1cc(C(C)(C)C)no1 + C (methane) ⇌ C#C (acetylene) + Cc1cc(C(C)(C)C)no1", "type": "exchange of groups with methane", "delta_h_kj_per_mol": 17, "delta_g_kj_per_mol": 16}
{"reaction": "C#Cc1cc(C(C)(C)C)no1 + [H][H] (hydrogen) ⇌ C=Cc1cc(C(C)(C)C)no1", "type": "hydrogenation of the C#C bond to C=C", "delta_h_kj_per_mol": -184, "delta_g_kj_per_mol": -147}
{"reaction": "C#Cc1cc(C(C)(C)C)no1 + O[N+](=O)[O-] (nitric acid) ⇌ C#Cc1onc(C(C)(C)C)c1[N+](=O)[O-] + O (water)", "type": "nitration of the aromatic ring with nitric acid", "delta_h_kj_per_mol": -87, "delta_g_kj_per_mol": -78}
{"reaction": "C#Cc1cc(C(C)(C)C)no1 + ClCl (chlorine) ⇌ C#Cc1cc(C(C)(C)CCl)no1 + Cl (hydrogen chloride)", "type": "chlorination of a saturated carbon", "delta_h_kj_per_mol": -117, "delta_g_kj_per_mol": -114}
{"reaction": "COC(=O)N1CCOC(C(F)(F)F)C1 + ClCl (chlorine) ⇌ COC(=O)N1CC(Cl)OC(C(F)(F)F)C1 + Cl (hydrogen chloride)", "type": "chlorination of a saturated carbon", "delta_h_kj_per_mol": -134, "delta_g_kj_per_mol": -131}
{"reaction": "COC(=O)N1CCOC(C(F)(F)F)C1 + O (water) ⇌ CO (methanol) + O=C(O)N1CCOC(C(F)(F)F)C1", "type": "hydrolysis of the C(=O)-O bond", "delta_h_kj_per_mol": 18, "delta_g_kj_per_mol": 13}
{"reaction": "COC(=O)N1CCOC(C(F)(F)F)C1 + C (methane) ⇌ COC(=O)N1CCOC(C)C1 + FC(F)F (fluoroform)", "type": "exchange of groups with methane", "delta_h_kj_per_mol": 14, "delta_g_kj_per_mol": 7}
{"reaction": "COC(=O)N1CCOC(C(F)(F)F)C1 + ClCl (chlorine) ⇌ COC(=O)N1CCOC(C(F)(F)F)C1Cl + Cl (hydrogen chloride)", "type": "chlorination of a saturated carbon", "delta_h_kj_per_mol": -119, "delta_g_kj_per_mol": -115}
{"reaction": "CC(C)C(NC(=O)c1ccccc1)C(C)C + O[N+](=O)[O-] (nitric acid) ⇌ CC(C)C(NC(=O)c1ccccc1[N+](=O)[O-])C(C)C + O (water)", "type": "nitration of the aromatic ring with nitric acid", "delta_h_kj_per_mol": -108, "delta_g_kj_per_mol": -100}
{"reaction": "CC(C)C(NC(=O)c1ccccc1)C(C)C + C (methane) ⇌ CC (ethane) + CCC(NC(=O)c1ccccc1)C(C)C", "type": "exchange of groups with methane", "delta_h_kj_per_mol": 17, "delta_g_kj_per_mol": 11}
{"reaction": "CC(C)C(NC(=O)c1ccccc1)C(C)C + ClCl (chlorine) ⇌ CC(C)C(Cl)(NC(=O)c1ccccc1)C(C)C + Cl (hydrogen chloride)", "type": "chlorination of a saturated carbon", "delta_h_kj_per_mol": -118, "delta_g_kj_per_mol": -112}
{"reaction": "CC(C)C(NC(=O)c1ccccc1)C(C)C + O[N+](=O)[O-] (nitric acid) ⇌ CC(C)C(NC(=O)c1cccc([N+](=O)[O-])c1)C(C)C + O (water)", "type": "nitration of the aromatic ring with nitric acid", "delta_h_kj_per_mol": -123, "delta_g_kj_per_mol": -116}
{"reaction": "CC(C)C(NC(=O)c1ccccc1)C(C)C + ClCl (chlorine) ⇌ CC(C)C(NC(=O)c1ccccc1)C(C)CCl + Cl (hydrogen chloride)", "type": "chlorination of a saturated carbon", "delta_h_kj_per_mol": -117, "delta_g_kj_per_mol": -114}
{"reaction": "CC(C)C(NC(=O)c1ccccc1)C(C)C + O (water) ⇌ CC(C)C(N)C(C)C + O=C(O)c1ccccc1 (benzoic acid)", "type": "hydrolysis of the C(=O)-N bond", "delta_h_kj_per_mol": 29, "delta_g_kj_per_mol": 21}
{"reaction": "CC(C)C(NC(=O)c1ccccc1)C(C)C + ClCl (chlorine) ⇌ CC(C)C(NC(=O)c1ccc(Cl)cc1)C(C)C + Cl (hydrogen chloride)", "type": "chlorination of the aromatic ring", "delta_h_kj_per_mol": -122, "delta_g_kj_per_mol": -119}
{"reaction": "CC(C)C(NC(=O)c1ccccc1)C(C)C + ClCl (chlorine) ⇌ CC(C)C(NC(=O)c1cccc(Cl)c1)C(C)C + Cl (hydrogen chloride)", "type": "chlorination of the aromatic ring", "delta_h_kj_per_mol": -121, "delta_g_kj_per_mol": -118}
{"reaction": "CC(=O)OC(F)(F)F + ClCl (chlorine) ⇌ O=C(CCl)OC(F)(F)F + Cl (hydrogen chloride)", "type": "chlorination of a saturated carbon", "delta_h_kj_per_mol": -90, "delta_g_kj_per_mol": -87}
{"reaction": "CC(=O)OC(F)(F)F + C (methane) ⇌ CC (ethane) + O=COC(F)(F)F", "type": "exchange of groups with methane", "delta_h_kj_per_mol": 47, "delta_g_kj_per_mol": 46}
{"reaction": "CC(=O)OC(F)(F)F + O (water) ⇌ CC(=O)O (acetic acid) + OC(F)(F)F", "type": "hydrolysis of the C(=O)-O bond", "delta_h_kj_per_mol": -28, "delta_g_kj_per_mol": -34}